## Geometry and vibrations of CC#CC/N=C(\COC(C)=O)OC, C9H13NO3, calculated (isolated molecules, Å, at the energy minimum)

Vibrational wavenumbers, cm⁻¹: 49, 53, 73, 76, 89, 90, 105, 181, 186, 204, 218, 225, 249, 280, 295, 325, 369, 396, 461, 530, 594, 604, 657, 703, 769, 840, 921, 992, 1003, 1012, 1060, 1061, 1063, 1070, 1091, 1116, 1166, 1186, 1227, 1246, 1276, 1286, 1310, 1373, 1402, 1418, 1425, 1480, 1482, 1488, 1490, 1491, 1492, 1497, 1498, 1509, 1742, 1804, 2313, 3046, 3049, 3059, 3061, 3086, 3092, 3123, 3124, 3138, 3141, 3142, 3171, 3181
Zero-point energy: 5.767 eV
Entropy at 298.15 K (vibrations below 60 cm^-1 counted as 60): 518.3 J/(mol K)
Rotational constants (GHz): 1.122, 0.542, 0.456

26
CC#CC/N=C(\COC(C)=O)OC C9H13NO3
C 0.8412 -2.5515 -2.1248
C 0.0428 -1.9902 -1.0389
C -0.5941 -1.5008 -0.1379
C -1.3487 -0.8638 0.9456
N -1.8700 0.4678 0.6453
C -1.1366 1.3718 0.1522
C 0.3205 1.3574 -0.2337
O 1.0621 0.6974 0.7916
C 2.1706 0.0473 0.3785
C 2.7702 -0.7378 1.5035
O 2.5882 0.0903 -0.7488
O -1.6506 2.5817 -0.1503
C -3.0532 2.7250 0.0656
H 1.7690 -1.9916 -2.2331
H 0.2968 -2.5071 -3.0662
H 1.0854 -3.5930 -1.9238
H -0.7271 -0.8195 1.8415
H -2.2086 -1.4867 1.1846
H 0.6734 2.3803 -0.3385
H 0.4548 0.8348 -1.1784
H 2.7517 -0.1630 2.4253
H 2.1662 -1.6333 1.6487
H 3.7839 -1.0242 1.2470
H -3.2915 3.7340 -0.2522
H -3.2922 2.5827 1.1166
H -3.6042 1.9921 -0.5193